Electron affinities of radicals (calculated, isolated molecules, 298.15 K, ±0.02 eV)

radical	anion	electron affinity (eV)
NCCS[CH]C(N)=O	NCCS[CH-]C(N)=O	1.866
NC(=O)[CH]SCF	NC(=O)[CH-]SCF	2.072
NCCS[CH]C(=O)O	NCCS[CH-]C(=O)O	2.092
[NH]C(=O)CSCCN	[NH-]C(=O)CSCCN	3.256
[NH]C(=O)CSCF	[NH-]C(=O)CSCF	3.290
NCCSCC([O])=O	NCCSCC(=O)[O-]	3.677